# Vibrations, calculated (gas phase, harmonic)

## O=C(NC1CCCC1)c1cscc1OCc1nc2ccccc2[nH]1, C18H19N3O2S

Frequencies (harmonic, cm-1): 13, 18, 28, 31, 44, 58, 69, 88, 112, 140, 159, 184, 209, 256, 261, 263, 279, 321, 333, 373, 417, 434, 439, 473, 476, 484, 512, 544, 554, 588, 622, 629, 640, 650, 666, 694, 712, 720, 744, 755, 777, 783, 812, 822, 843, 848, 849, 862, 890, 899, 906, 910, 912, 920, 950, 962, 989, 1005, 1024, 1027, 1029, 1041, 1063, 1074, 1102, 1122, 1135, 1165, 1195, 1200, 1208, 1215, 1218, 1246, 1248, 1252, 1280, 1284, 1297, 1313, 1317, 1325, 1336, 1351, 1358, 1376, 1392, 1398, 1435, 1462, 1477, 1488, 1489, 1498, 1501, 1502, 1523, 1528, 1567, 1589, 1600, 1635, 1672, 1722, 3046, 3051, 3056, 3064, 3066, 3090, 3092, 3105, 3117, 3122, 3133, 3186, 3196, 3206, 3214, 3250, 3259, 3613, 3661
Zero-point energy: 9.469 eV
Entropy at 298.15 K (vibrations below 60 cm^-1 counted as 60): 631.8 J/(mol K)
Rotational constants (GHz): 0.318, 0.136, 0.110

## O=C(NC1CCCC1)n1ncnc1CC[C@H]1CNCc2nscc21, C16H22N6OS

Frequencies (harmonic, cm-1): 19, 26, 41, 54, 57, 72, 80, 97, 103, 126, 140, 168, 193, 217, 251, 264, 271, 281, 344, 367, 381, 384, 393, 432, 462, 474, 516, 525, 542, 553, 641, 650, 663, 669, 671, 700, 738, 744, 769, 783, 809, 814, 820, 826, 832, 846, 860, 871, 898, 908, 916, 919, 925, 938, 963, 966, 982, 991, 1026, 1032, 1039, 1068, 1081, 1100, 1104, 1120, 1163, 1166, 1194, 1199, 1209, 1216, 1219, 1231, 1234, 1245, 1250, 1252, 1285, 1304, 1312, 1319, 1322, 1324, 1334, 1341, 1354, 1358, 1360, 1364, 1382, 1391, 1397, 1411, 1417, 1450, 1473, 1483, 1486, 1489, 1497, 1501, 1502, 1511, 1518, 1525, 1557, 1562, 1566, 1781, 3013, 3027, 3030, 3040, 3052, 3057, 3062, 3068, 3071, 3079, 3085, 3094, 3096, 3110, 3116, 3120, 3128, 3172, 3230, 3266, 3544, 3596
Zero-point energy: 10.478 eV
Entropy at 298.15 K (vibrations below 60 cm^-1 counted as 60): 633.5 J/(mol K)
Rotational constants (GHz): 0.354, 0.192, 0.177

## O=C(N[C@H]1CCC[C@H]1/C=N/O)c1ncnc2cccnc12, C14H15N5O2

Frequencies (harmonic, cm-1): 13, 26, 40, 58, 72, 89, 96, 126, 171, 175, 205, 216, 250, 259, 324, 349, 372, 397, 407, 424, 467, 470, 519, 537, 553, 567, 614, 622, 642, 673, 678, 749, 758, 777, 819, 826, 850, 858, 861, 883, 902, 917, 952, 970, 979, 989, 993, 1010, 1013, 1038, 1049, 1054, 1104, 1110, 1128, 1151, 1177, 1187, 1230, 1238, 1242, 1250, 1283, 1294, 1301, 1307, 1313, 1324, 1346, 1348, 1368, 1379, 1402, 1411, 1434, 1447, 1485, 1488, 1496, 1515, 1518, 1580, 1598, 1610, 1649, 1699, 1752, 3045, 3060, 3070, 3076, 3087, 3108, 3116, 3120, 3133, 3173, 3197, 3203, 3218, 3532, 3842
Zero-point energy: 7.799 eV
Entropy at 298.15 K (vibrations below 60 cm^-1 counted as 60): 573.7 J/(mol K)
Rotational constants (GHz): 0.543, 0.212, 0.165

## O=C(N[C@H]1CCC[C@H]1/C=N\O)c1ncnc2cccnc12, C14H15N5O2

Frequencies (harmonic, cm-1): 19, 31, 59, 81, 96, 117, 136, 144, 174, 193, 226, 240, 270, 293, 357, 367, 380, 420, 446, 467, 473, 489, 529, 539, 551, 557, 594, 645, 665, 675, 703, 714, 766, 792, 825, 834, 850, 857, 862, 888, 896, 908, 933, 952, 967, 974, 989, 1011, 1029, 1037, 1043, 1055, 1093, 1108, 1121, 1150, 1187, 1199, 1209, 1240, 1247, 1262, 1297, 1307, 1309, 1318, 1327, 1331, 1343, 1353, 1363, 1367, 1391, 1405, 1412, 1434, 1484, 1488, 1495, 1512, 1516, 1596, 1600, 1608, 1652, 1702, 1741, 3034, 3042, 3060, 3071, 3097, 3105, 3115, 3130, 3172, 3186, 3195, 3204, 3218, 3485, 3847
Zero-point energy: 7.826 eV
Entropy at 298.15 K (vibrations below 60 cm^-1 counted as 60): 554.9 J/(mol K)
Rotational constants (GHz): 0.606, 0.212, 0.184

## O=C(N[C@H]1CCC[C@H]1Cc1ccncn1)c1cnncn1, C14H16N6O

Frequencies (harmonic, cm-1): 20, 32, 37, 46, 60, 76, 100, 132, 155, 170, 203, 222, 243, 287, 357, 368, 382, 386, 389, 439, 473, 506, 556, 588, 625, 662, 686, 714, 717, 753, 766, 784, 800, 824, 827, 838, 852, 887, 900, 915, 936, 950, 980, 983, 992, 999, 1012, 1022, 1031, 1045, 1065, 1078, 1100, 1118, 1132, 1142, 1173, 1187, 1193, 1213, 1225, 1241, 1257, 1269, 1280, 1295, 1307, 1316, 1324, 1330, 1340, 1349, 1359, 1368, 1403, 1405, 1424, 1469, 1486, 1496, 1497, 1510, 1522, 1561, 1574, 1601, 1606, 1632, 1737, 3042, 3046, 3062, 3064, 3072, 3087, 3091, 3096, 3107, 3126, 3179, 3188, 3207, 3208, 3227, 3504
Zero-point energy: 8.159 eV
Entropy at 298.15 K (vibrations below 60 cm^-1 counted as 60): 570.5 J/(mol K)
Rotational constants (GHz): 0.533, 0.200, 0.160

## O=C(N[C@H]1CCC[C@H]1O)[C@@]12NCS[C@@]13CC[C@@H]3CN2, C13H21N3O2S

Frequencies (harmonic, cm-1): 22, 29, 37, 65, 92, 108, 149, 158, 210, 225, 244, 262, 292, 306, 320, 361, 371, 386, 420, 465, 476, 509, 533, 557, 573, 587, 621, 642, 679, 688, 712, 736, 773, 788, 802, 820, 832, 873, 879, 900, 902, 910, 946, 968, 974, 984, 990, 1022, 1026, 1040, 1042, 1069, 1083, 1103, 1112, 1122, 1133, 1150, 1168, 1171, 1201, 1210, 1216, 1223, 1227, 1229, 1243, 1249, 1255, 1280, 1286, 1299, 1304, 1308, 1317, 1322, 1335, 1341, 1388, 1400, 1432, 1444, 1445, 1482, 1488, 1494, 1500, 1504, 1504, 1514, 1523, 1563, 1708, 2984, 3004, 3039, 3059, 3063, 3066, 3068, 3072, 3082, 3086, 3100, 3115, 3122, 3127, 3128, 3137, 3150, 3480, 3505, 3580, 3744
Zero-point energy: 9.383 eV
Entropy at 298.15 K (vibrations below 60 cm^-1 counted as 60): 551.9 J/(mol K)
Rotational constants (GHz): 0.676, 0.227, 0.219